Calculated positions (nm), relaxed molecules. Atoms in the order of the SMILES, hydrogens last

## CC#CCC(=O)OC(=O)CNC(C)=O

atom,x (nm),y (nm),z (nm)
C1,0.1545,-0.2169,0.1415
C2,0.1064,-0.0881,0.1903
C3,0.0676,0.0188,0.2307
C4,0.0173,0.1478,0.2765
C5,-0.1303,0.1693,0.2496
O6,-0.2044,0.2279,0.3215
O7,-0.1818,0.1071,0.1359
C8,-0.1119,0.1141,0.0194
O9,-0.0303,0.1984,-0.0047
C10,-0.1579,0.0056,-0.0746
N11,-0.0926,0.0140,-0.2020
C12,0.0091,-0.0717,-0.2336
C13,0.0871,-0.0356,-0.3573
O14,0.0343,-0.1704,-0.1669
H15,0.1101,-0.2984,0.1984
H16,0.1288,-0.2292,0.0365
H17,0.2627,-0.2232,0.1519
H18,0.0709,0.2289,0.2267
H19,0.0301,0.1603,0.3837
H20,-0.2663,0.0118,-0.0839
H21,-0.1333,-0.0907,-0.0300
H22,-0.0949,0.1022,-0.2499
H23,0.0326,0.0321,-0.4227
H24,0.1121,-0.1267,-0.4108
H25,0.1798,0.0124,-0.3263

## Cl/C=C\[C@@H]1C[C@H]1Cl

atom,x (nm),y (nm),z (nm)
Cl1,0.0145,0.1883,0.2061
C2,-0.0745,0.1924,0.0585
C3,-0.0524,0.1064,-0.0406
C4,0.0496,-0.0010,-0.0373
C5,0.0175,-0.1373,-0.0936
C6,0.0296,-0.1181,0.0540
Cl7,0.1686,-0.1849,0.1368
H8,-0.1484,0.2707,0.0542
H9,-0.1132,0.1175,-0.1296
H10,0.1525,0.0309,-0.0474
H11,0.0970,-0.1909,-0.1430
H12,-0.0817,-0.1534,-0.1331
H13,-0.0591,-0.1206,0.1151

C2=C3 Z: Cl1 and C4 on the same side